Conformers, calculated (isolated molecules, atoms numbered as in the SMILES, hydrogens last, ±0.004 eV)

C=CCS/C=C/Cc1ccccc1

conformer: shape, energy above the lowest (eV)
1: C1-C2-C3-S4 112°; C2-C3-S4-C5 -65°; C3-S4-C5-C6 -152°; C5-C6-C7-C8 -6°; C6-C7-C8-C9 -86°, 0.000
2: C1-C2-C3-S4 115°; C2-C3-S4-C5 -64°; C3-S4-C5-C6 135°; C5-C6-C7-C8 116°; C6-C7-C8-C9 131°, 0.016
3: C1-C2-C3-S4 -113°; C2-C3-S4-C5 65°; C3-S4-C5-C6 -136°; C5-C6-C7-C8 -117°; C6-C7-C8-C9 -137°, 0.017
4: C1-C2-C3-S4 -117°; C2-C3-S4-C5 63°; C3-S4-C5-C6 143°; C5-C6-C7-C8 122°; C6-C7-C8-C9 -79°, 0.033

C=CCS/C=C\Cc1ccccc1

1: C1-C2-C3-S4 118°; C2-C3-S4-C5 -65°; C3-S4-C5-C6 -162°; C5-C6-C7-C8 -106°; C6-C7-C8-C9 58°, 0.000
2: C1-C2-C3-S4 117°; C2-C3-S4-C5 -67°; C3-S4-C5-C6 -161°; C5-C6-C7-C8 115°; C6-C7-C8-C9 -66°, 0.007
3: C1-C2-C3-S4 116°; C2-C3-S4-C5 -67°; C3-S4-C5-C6 161°; C5-C6-C7-C8 105°; C6-C7-C8-C9 -61°, 0.010
4: C1-C2-C3-S4 118°; C2-C3-S4-C5 -66°; C3-S4-C5-C6 176°; C5-C6-C7-C8 106°; C6-C7-C8-C9 113°, 0.011
5: C1-C2-C3-S4 -1°; C2-C3-S4-C5 -70°; C3-S4-C5-C6 174°; C5-C6-C7-C8 -108°; C6-C7-C8-C9 69°, 0.048